# Bond dissociation enthalpies, calculated (isolated molecules, 298.15 K, ±2 kJ/mol)

## C[N+](C)([O-])CCBr

bond: radicals formed, bond dissociation enthalpy (kJ/mol)
C-C: [CH2][N+](C)(C)[O-] + [CH2]Br, 376
C-Br: [CH2]C[N+](C)(C)[O-] + [Br], 293
C-H: [CH2][N+](C)([O-])CCBr + [H], 427
C-H: C[N+](C)([O-])[CH]CBr + [H], 409
C-H: C[N+](C)([O-])C[CH]Br + [H], 411

## C[N+](C)([O-])CCC(F)F

C-C: [CH2][N+](C)(C)[O-] + [CH2]C(F)F, 392
C-C: [CH2]C[N+](C)(C)[O-] + F[CH]F, 403
C-F: C[N+](C)([O-])CC[CH]F + [F], 512
C-H: [CH2][N+](C)([O-])CCC(F)F + [H], 428
C-H: C[N+](C)([O-])[CH]CC(F)F + [H], 417
C-H: C[N+](C)([O-])C[CH]C(F)F + [H], 423
C-H: C[N+](C)([O-])CC[C](F)F + [H], 429

## C[N+](C)([O-])CCC(N)=O

C-C: [CH2][N+](C)(C)[O-] + [CH2]C(N)=O, 387
C-C: [CH2]C[N+](C)(C)[O-] + N[C]=O, 386
C-N: C[N+](C)([O-])CC[C]=O + [NH2], 433
C-H: [CH2][N+](C)([O-])CCC(N)=O + [H], 431
C-H: C[N+](C)([O-])[CH]CC(N)=O + [H], 414
C-H: C[N+](C)([O-])C[CH]C(N)=O + [H], 411
N-H: C[N+](C)([O-])CCC([NH])=O + [H], 478

## C[N+](C)([O-])CCC1CO1

C-C: [CH2][N+](C)(C)[O-] + [CH2]C1CO1, 371
C-C: [CH2]C[N+](C)(C)[O-] + [CH]1CO1, 403
C-H: [CH2][N+](C)([O-])CCC1CO1 + [H], 428
C-H: C[N+](C)([O-])[CH]CC1CO1 + [H], 419
C-H: C[N+](C)([O-])C[CH]C1CO1 + [H], 403
C-H: C[N+](C)([O-])CC[C]1CO1 + [H], 432
C-H: C[N+](C)([O-])CCC1[CH]O1 + [H], 434

## C[N+](C)([O-])CCCCO

C-C: [CH2][N+](C)(C)[O-] + [CH2]CCO, 401
C-C: [CH2]C[N+](C)(C)[O-] + [CH2]CO, 396
C-C: [CH2]CC[N+](C)(C)[O-] + [CH2]O, 383
C-O: [CH2]CCC[N+](C)(C)[O-] + [OH], 417
C-H: [CH2][N+](C)([O-])CCCCO + [H], 431
C-H: C[N+](C)([O-])[CH]CCCO + [H], 413
C-H: C[N+](C)([O-])C[CH]CCO + [H], 405
C-H: C[N+](C)([O-])CC[CH]CO + [H], 407
C-H: C[N+](C)([O-])CCC[CH]O + [H], 387
O-H: C[N+](C)([O-])CCCC[O] + [H], 449